Relaxed molecules: calculated positions (Å); atoms in the order of the SMILES, hydrogens last

# O=C[C@H]1C[C@H]1Cc1ccccc1

Positions:
O1 0.315 -1.813 -2.356
C2 -0.467 -0.886 -2.388
C3 -1.660 -0.766 -1.529
C4 -2.184 -2.001 -0.829
C5 -1.520 -0.951 -0.016
C6 -0.174 -1.187 0.625
C7 0.594 0.094 0.816
C8 0.207 1.011 1.795
C9 0.886 2.213 1.957
C10 1.968 2.516 1.136
C11 2.365 1.609 0.160
C12 1.681 0.408 0.002
H13 -0.304 -0.049 -3.088
H14 -2.372 -0.016 -1.843
H15 -3.255 -2.116 -0.771
H16 -1.615 -2.900 -1.020
H17 -2.174 -0.293 0.542
H18 0.404 -1.882 0.020
H19 -0.344 -1.662 1.594
H20 -0.630 0.777 2.443
H21 0.576 2.909 2.723
H22 2.500 3.448 1.261
H23 3.208 1.835 -0.478
H24 1.994 -0.297 -0.758

Bonds of each atom but hydrogen, with their lengths:
O1: C2 1.213
C2: O1 1.213, C3 1.475, H13 1.103
C3: C2 1.475, C4 1.513, C5 1.531, H14 1.081
C4: C3 1.513, C5 1.485, H15 1.079, H16 1.081
C5: C3 1.531, C4 1.485, C6 1.509, H17 1.083
C6: C5 1.509, C7 1.506, H18 1.088, H19 1.092
C7: C6 1.506, C8 1.396, C12 1.394
C8: C7 1.396, C9 1.390, H20 1.084
C9: C8 1.390, C10 1.392, H21 1.080
C10: C9 1.392, C11 1.390, H22 1.080
C11: C10 1.390, C12 1.391, H23 1.081
C12: C7 1.394, C11 1.391, H24 1.083

Double bond: O1=C2
Aromatic bonds: C7:C8, C7:C12, C8:C9, C9:C10, C10:C11, C11:C12

Angles: O1–C2–C3 125°, C2–C3–C4 119°, C2–C3–C5 119°, C4–C3–C5 58°, C3–C4–C5 61°, C3–C5–C4 60°, C3–C5–C6 121°, C4–C5–C6 121°, C5–C6–C7 112°, C6–C7–C8 120°, C6–C7–C12 121°, C8–C7–C12 119°, C7–C8–C9 121°, C8–C9–C10 120°, C9–C10–C11 120°, C10–C11–C12 120°, C7–C12–C11 121°

# C=C(C)CC(=O)C[C@H](O)C1CC1

Positions:
C1 -2.038 0.219 3.848
C2 -0.878 0.296 3.195
C3 0.415 -0.181 3.783
C4 -0.804 0.884 1.818
C5 -0.434 -0.105 0.730
O6 -0.413 -1.304 0.929
C7 -0.097 0.488 -0.618
C8 -0.054 -0.539 -1.743
O9 0.941 -1.513 -1.490
C10 0.246 0.127 -3.059
C11 0.865 -0.653 -4.178
C12 1.670 0.394 -3.454
H13 -2.092 -0.202 4.842
H14 -2.959 0.570 3.403
H15 1.145 0.630 3.813
H16 0.836 -0.982 3.177
H17 0.272 -0.552 4.796
H18 -1.764 1.323 1.531
H19 -0.075 1.700 1.780
H20 0.884 0.967 -0.535
H21 -0.813 1.283 -0.844
H22 -1.035 -1.027 -1.808
H23 0.687 -1.932 -0.661
H24 -0.482 0.877 -3.340
H25 1.114 -1.682 -3.973
H26 0.537 -0.439 -5.184
H27 1.888 1.317 -3.970
H28 2.438 0.036 -2.786

Bonds of each atom but hydrogen, with their lengths:
C1: C2 1.333, H13 1.081, H14 1.081
C2: C1 1.333, C3 1.498, C4 1.499
C3: C2 1.498, H15 1.092, H16 1.089, H17 1.088
C4: C2 1.499, C5 1.516, H18 1.094, H19 1.095
C5: C4 1.516, O6 1.216, C7 1.511
O6: C5 1.216
C7: C5 1.511, C8 1.524, H20 1.095, H21 1.094
C8: C7 1.524, O9 1.415, C10 1.505, H22 1.098
O9: C8 1.415, H23 0.963
C10: C8 1.505, C11 1.498, C12 1.502, H24 1.082
C11: C10 1.498, C12 1.506, H25 1.078, H26 1.080
C12: C10 1.502, C11 1.506, H27 1.080, H28 1.079

Double bonds: C1=C2, C5=O6

Angles: C1–C2–C3 123°, C1–C2–C4 121°, C3–C2–C4 116°, C2–C4–C5 115°, C4–C5–O6 122°, C4–C5–C7 116°, O6–C5–C7 122°, C5–C7–C8 114°, C7–C8–O9 111°, C7–C8–C10 111°, O9–C8–C10 109°, C8–C10–C11 120°, C8–C10–C12 120°, C11–C10–C12 60°, C10–C11–C12 60°, C10–C12–C11 60°

# C[S@](=O)COCOCCC(=O)O

Positions:
C1 1.809 -1.762 -2.076
S2 1.970 -0.025 -1.665
O3 2.350 0.030 -0.217
C4 0.180 0.311 -1.807
O5 -0.125 1.648 -1.537
C6 -0.387 1.933 -0.190
O7 -1.510 1.186 0.218
C8 -1.651 1.059 1.631
C9 -1.585 -0.414 2.015
C10 -0.334 -1.004 1.420
O11 -0.320 -1.883 0.590
O12 0.757 -0.372 1.849
H13 2.803 -2.193 -1.986
H14 1.459 -1.858 -3.103
H15 1.124 -2.226 -1.369
H16 -0.353 -0.385 -1.160
H17 -0.062 0.120 -2.853
H18 0.471 1.691 0.441
H19 -0.595 3.003 -0.166
H20 -2.611 1.486 1.920
H21 -0.860 1.609 2.142
H22 -2.440 -0.957 1.621
H23 -1.565 -0.506 3.101
H24 1.473 -0.493 1.179

Bonds of each atom but hydrogen, with their lengths:
C1: S2 1.792, H13 1.087, H14 1.089, H15 1.088
S2: C1 1.792, O3 1.498, C4 1.827
O3: S2 1.498
C4: S2 1.827, O5 1.398, H16 1.090, H17 1.090
O5: C4 1.398, C6 1.402
C6: O5 1.402, O7 1.409, H18 1.092, H19 1.090
O7: C6 1.409, C8 1.426
C8: O7 1.426, C9 1.524, H20 1.090, H21 1.091
C9: C8 1.524, C10 1.506, H22 1.087, H23 1.090
C10: C9 1.506, O11 1.209, O12 1.332
O11: C10 1.209
O12: C10 1.332, H24 0.988

Double bonds: S2=O3, C10=O11

Angles: C1–S2–O3 106°, C1–S2–C4 94°, O3–S2–C4 108°, S2–C4–O5 112°, C4–O5–C6 115°, O5–C6–O7 109°, C6–O7–C8 114°, O7–C8–C9 109°, C8–C9–C10 108°, C9–C10–O11 124°, C9–C10–O12 112°, O11–C10–O12 124°

# NC(=O)C(=O)/C=C\[C@H](O)Cc1ccccc1

Positions:
N1 2.918 -0.291 -3.921
C2 3.475 -0.138 -2.707
O3 4.667 -0.116 -2.470
C4 2.424 0.008 -1.591
O5 1.241 -0.065 -1.881
C6 2.960 0.227 -0.246
C7 2.206 0.555 0.815
C8 0.722 0.716 0.855
O9 0.453 1.555 1.969
C10 0.026 -0.646 1.005
C11 -1.466 -0.475 1.019
C12 -2.175 -0.411 2.217
C13 -3.550 -0.191 2.218
C14 -4.230 -0.031 1.018
C15 -3.531 -0.091 -0.184
C16 -2.159 -0.308 -0.183
H17 1.918 -0.313 -3.998
H18 3.507 -0.406 -4.724
H19 4.032 0.148 -0.152
H20 2.696 0.723 1.766
H21 0.371 1.180 -0.070
H22 -0.502 1.635 2.047
H23 0.327 -1.279 0.172
H24 0.370 -1.104 1.934
H25 -1.649 -0.545 3.154
H26 -4.087 -0.149 3.155
H27 -5.298 0.138 1.016
H28 -4.055 0.029 -1.122
H29 -1.611 -0.352 -1.116

Bonds of each atom but hydrogen, with their lengths:
N1: C2 1.344, H17 1.003, H18 1.002
C2: N1 1.344, O3 1.216, C4 1.540
O3: C2 1.216
C4: C2 1.540, O5 1.220, C6 1.464
O5: C4 1.220
C6: C4 1.464, C7 1.342, H19 1.079
C7: C6 1.342, C8 1.493, H20 1.083
C8: C7 1.493, O9 1.420, C10 1.537, H21 1.093
O9: C8 1.420, H22 0.962
C10: C8 1.537, C11 1.502, H23 1.089, H24 1.091
C11: C10 1.502, C12 1.394, C16 1.397
C12: C11 1.394, C13 1.392, H25 1.083
C13: C12 1.392, C14 1.389, H26 1.081
C14: C13 1.389, C15 1.392, H27 1.081
C15: C14 1.392, C16 1.389, H28 1.081
C16: C11 1.397, C15 1.389, H29 1.083

Double bonds: C2=O3, C4=O5, C6=C7
Aromatic bonds: C11:C12, C11:C16, C12:C13, C13:C14, C14:C15, C15:C16

Angles: N1–C2–O3 126°, N1–C2–C4 112°, O3–C2–C4 122°, C2–C4–O5 119°, C2–C4–C6 115°, O5–C4–C6 126°, C4–C6–C7 124°, C6–C7–C8 127°, C7–C8–O9 106°, C7–C8–C10 111°, O9–C8–C10 111°, C8–C10–C11 110°, C10–C11–C12 121°, C10–C11–C16 120°, C12–C11–C16 119°, C11–C12–C13 121°, C12–C13–C14 120°, C13–C14–C15 120°, C14–C15–C16 120°, C11–C16–C15 121°